## Computed electron affinities of radicals (gas phase, 298.15 K, ±0.5 kcal/mol)

radical: anion, electron affinity (kcal/mol)
- CC#CC([O])C(C)O: CC#CC([O-])C(C)O, 61.5
- CC#CC(O)C(C)[O]: CC#CC(O)C(C)[O-], 61.7
- C=CCC(O)C([O])C#CC: C=CCC(O)C([O-])C#CC, 63.4
- C=CCC([O])C(O)C#CC: C=CCC([O-])C(O)C#CC, 63.6
- CC#CC([O])C(O)CCF: CC#CC([O-])C(O)CCF, 66.9
- CC#CC(O)C([O])CCF: CC#CC(O)C([O-])CCF, 67.6
- CC#CC([O])C(O)CO: CC#CC([O-])C(O)CO, 69.5
- CC#CC(O)C([O])CO: CC#CC(O)C([O-])CO, 72.0